## Calculated bonds broken and formed (isolated molecules, 298.15 K, bond dissociation enthalpies in kJ/mol, ±2 kJ/mol)

CS(=O)(=O)C(N)C(=O)OCO + C → CO + COC(=O)C(N)S(C)(=O)=O; broken O-C in CS(=O)(=O)C(N)C(=O)OCO 422.4, C-H in C 438.0; formed O-C in CO 384.1, C-H in COC(=O)C(N)S(C)(=O)=O 420.0; ΔH 860.4 - 804.1 = 56.3 kJ/mol